Relaxed molecules: computed positions (pm); atoms in no particular order

25
C8H15NO
H -79.3 137.4 -118.9
C 92.3 70.1 84.9
H 149.1 89.7 176.1
H 154.8 -325.7 23.2
H 21.6 -420.5 -164.2
C 21.3 -313.3 -144.9
H 16.0 331.2 45.6
H 236.3 -295.3 -130.0
H -66.1 -289.1 -84.6
C 85.7 -80.2 67.6
H -279.0 256.1 80.9
H 13.4 -261.3 -240.3
H -210.8 341.3 -58.7
H 145.5 117.0 1.8
C -191.0 266.6 17.8
C 147.7 -272.2 -71.1
O 25.6 -151.7 146.2
C -138.4 128.5 -27.5
H -209.5 46.9 -38.6
H 192.8 -66.5 -105.2
H -98.5 81.5 180.6
H -70.8 329.1 200.4
C -46.8 128.5 96.9
C -62.9 282.0 102.6
N 150.7 -130.4 -40.4

Bonds of each atom but hydrogen, with their lengths:
C2: H3 109.2, C10 151.4, H14 109.2, C23 151.3
C6: H5 108.9, H9 108.9, H12 108.9, C16 152.0
C10: C2 151.4, O17 122.1, N25 135.7
C15: H11 108.8, H13 108.7, C18 154.6, C24 154.4
C16: H4 108.7, C6 152.0, H8 108.9, N25 145.1
O17: C10 122.1
C18: H1 109.2, C15 154.6, H19 108.8, C23 154.5
C23: C2 151.3, C18 154.5, H21 109.0, C24 154.4
C24: H7 109.1, C15 154.4, H22 108.8, C23 154.4
N25: C10 135.7, C16 145.1, H20 100.3

Double bond: C10=O17

SMILES: CCNC(=O)CC1CCC1

Atoms in the order of the SMILES: C6, C16, N25, C10, O17, C2, C23, C24, C15, C18

---

19
C6H11FO
H -75.5 134.5 135.9
H -67.6 -337.7 123.9
H -13.8 335.1 10.3
C 18.4 -13.0 13.4
H 132.3 240.3 36.8
C -49.7 122.9 30.4
H 111.8 -13.6 70.3
H 101.8 -138.7 -141.4
H 125.9 35.1 -168.4
H -155.9 -141.4 -0.3
H -115.5 -95.7 162.7
C 57.1 -40.2 -130.6
O 115.8 -275.2 72.5
H 53.5 240.1 -121.0
H -143.8 122.5 -24.9
F -56.8 -36.4 -211.3
C -71.2 -124.1 66.6
C -2.3 -255.7 88.9
C 35.6 241.0 -13.6

Bonds of each atom but hydrogen, with their lengths:
C4: C6 153.0, H7 109.4, C12 151.6, C17 152.3
C6: H1 109.2, C4 153.0, H15 109.1, C19 152.2
C12: C4 151.6, H8 108.7, H9 108.8, F16 139.6
O13: C18 120.8
F16: C12 139.6
C17: C4 152.3, H10 109.3, H11 109.6, C18 150.2
C18: H2 110.5, O13 120.8, C17 150.2
C19: H3 108.9, H5 109.0, C6 152.2, H14 108.9

Double bond: O13=C18

SMILES: CC[C@H](CF)CC=O

Atoms in the order of the SMILES: C19, C6, C4, C12, F16, C17, C18, O13

---

25
C8H12F3OP
H -108.4 -140.1 31.6
C 21.0 -132.2 -185.7
F -192.0 311.3 -213.8
H -118.5 -196.9 -324.5
H 52.2 -300.0 195.8
H 185.5 -227.6 102.9
C 180.2 55.3 173.2
F -252.8 303.2 -7.3
P 39.0 -57.7 202.5
C -74.1 165.2 -74.9
H 10.3 152.7 -141.2
O 62.5 -80.1 -66.9
C -103.8 -153.0 -227.2
H -195.5 87.7 77.0
H 106.7 -156.4 -247.1
H 242.5 55.5 262.6
H 239.9 24.6 87.5
H 189.4 -229.3 280.6
H 143.7 156.8 157.4
F -67.3 398.4 -61.8
C -36.8 -57.1 31.8
C 125.2 -219.2 193.1
H -191.1 -126.7 -169.4
C -147.3 294.0 -88.6
C -110.3 71.5 12.0

Bonds of each atom but hydrogen, with their lengths:
C2: O12 136.2, C13 133.2, H15 108.2
F3: C24 134.1
C7: P9 183.2, H16 109.0, H17 108.9, H19 109.0
F8: C24 133.5
P9: C7 183.2, C21 186.8, C22 183.3
C10: H11 108.1, C24 148.8, C25 132.8
O12: C2 136.2, C21 141.9
C13: C2 133.2, H4 107.8, H23 108.0
F20: C24 134.2
C21: H1 109.6, P9 186.8, O12 141.9, C25 149.4
C22: H5 108.9, H6 108.8, P9 183.3, H18 109.0
C24: F3 134.1, F8 133.5, C10 148.8, F20 134.2
C25: C10 132.8, H14 108.4, C21 149.4

Double bonds: C2=C13, C10=C25

SMILES: C=CO[C@H](/C=C/C(F)(F)F)P(C)C

Atoms in the order of the SMILES: C13, C2, O12, C21, C25, C10, C24, F3, F8, F20, P9, C22, C7

---

18
C5H10O2S
H -6.3 -174.0 79.0
H -120.5 -57.7 237.3
C -45.5 11.4 -24.8
C 10.3 -128.0 -18.1
C -46.5 95.9 101.4
C -148.0 41.3 201.2
H -100.6 228.7 -24.7
O -76.9 229.1 69.0
O -85.3 58.5 -129.5
H -152.6 108.9 286.3
S 190.0 -118.8 -38.2
H 154.9 -141.0 -275.3
H 53.7 91.4 145.1
C 199.1 -66.1 -210.1
H -246.9 36.6 155.8
H 304.9 -56.3 -233.0
H 149.6 29.5 -224.8
H -33.3 -189.5 -96.6

Bonds of each atom but hydrogen, with their lengths:
C3: C4 150.3, C5 151.9, O9 121.5
C4: H1 108.7, C3 150.3, S11 181.1, H18 108.8
C5: C3 151.9, C6 152.5, O8 140.4, H13 109.4
C6: H2 108.9, C5 152.5, H10 108.8, H15 108.9
O8: C5 140.4, H7 96.7
O9: C3 121.5
S11: C4 181.1, C14 180.0
C14: S11 180.0, H12 108.7, H16 108.7, H17 108.7

Double bond: C3=O9

SMILES: CSCC(=O)[C@H](C)O

Atoms in the order of the SMILES: C14, S11, C4, C3, O9, C5, C6, O8

---

15
C4H7ClO3
C 34.3 21.7 41.2
H 170.4 92.8 -112.1
C 161.8 9.5 -42.7
H 161.0 -83.2 -99.8
H 35.3 114.8 97.7
O -134.6 146.9 -64.0
Cl -117.2 -77.0 245.1
O -128.5 -71.5 -112.0
C -84.2 23.1 -51.6
H 111.3 -103.1 198.6
H 8.3 -188.4 81.1
H -246.8 52.6 -181.2
H 249.1 10.0 22.3
C 22.7 -95.9 136.2
O -242.8 147.9 -158.6

Bonds of each atom but hydrogen, with their lengths:
C1: C3 153.1, H5 108.9, C9 150.5, C14 151.6
C3: C1 153.1, H2 108.8, H4 108.9, H13 108.8
O6: C9 134.2, O15 143.7
Cl7: C14 178.3
O8: C9 120.7
C9: C1 150.5, O6 134.2, O8 120.7
C14: C1 151.6, Cl7 178.3, H10 108.6, H11 108.6
O15: O6 143.7, H12 98.0

Double bond: O8=C9

SMILES: C[C@H](CCl)C(=O)OO

Atoms in the order of the SMILES: C3, C1, C14, Cl7, C9, O8, O6, O15

---

24
C10H13F
C 404.0 206.5 25.2
C -119.4 -98.8 -50.2
H 461.5 278.9 81.2
H -128.2 -237.5 -214.2
H -492.4 -137.0 -62.2
C 77.0 38.9 6.2
C 7.0 -58.2 -74.4
H 255.6 34.7 -103.4
H 120.2 294.0 145.2
H 276.9 312.4 224.5
H 60.2 -99.9 -159.3
F -468.7 -304.1 45.2
H 451.7 159.1 -59.4
H -351.6 -313.3 -188.9
C -411.0 -193.5 -16.8
H -364.9 -133.0 60.9
C -187.0 -196.4 -132.9
C -313.6 -239.6 -119.4
H -171.9 -56.1 34.5
C 203.4 78.3 -18.8
H 180.3 166.8 250.5
C 277.7 176.2 59.3
C 210.3 241.1 176.5
H 23.0 80.7 90.4

Bonds of each atom but hydrogen, with their lengths:
C1: H3 108.1, H13 108.1, C22 134.3
C2: C7 134.9, C17 144.7, H19 108.4
C6: C7 144.3, C20 134.7, H24 108.4
C7: C2 134.9, C6 144.3, H11 108.5
F12: C15 139.3
C15: H5 109.0, F12 139.3, H16 108.7, C18 148.8
C17: C2 144.7, H4 108.4, C18 134.4
C18: H14 108.2, C15 148.8, C17 134.4
C20: C6 134.7, H8 108.5, C22 145.6
C22: C1 134.3, C20 145.6, C23 150.0
C23: H9 109.1, H10 108.7, H21 109.1, C22 150.0

Double bonds: C1=C22, C2=C7, C6=C20, C17=C18

SMILES: C=C(C)/C=C/C=C/C=C\CF

Atoms in the order of the SMILES: C1, C22, C23, C20, C6, C7, C2, C17, C18, C15, F12

---

20
C8H7F3O2
F -348.8 27.7 -253.9
C -30.9 115.3 -156.7
H 159.1 119.1 -76.9
F -200.7 130.1 -372.2
H -26.2 212.0 -204.1
C 61.5 -72.2 -20.5
H -29.2 -124.7 -52.2
C 60.9 -62.8 125.8
C -243.5 106.6 -248.1
H 165.5 -74.0 430.5
O -150.0 45.7 -172.7
C 68.0 62.1 -86.5
C 178.9 -160.7 -61.5
F -280.8 224.0 -197.0
H 45.3 54.8 423.9
C 67.5 -46.8 391.8
C 65.0 -56.0 246.3
H -6.4 -113.3 435.7
O 262.6 -128.4 -141.5
H 182.2 -258.3 -10.3

Bonds of each atom but hydrogen, with their lengths:
F1: C9 131.7
C2: H5 107.8, O11 138.9, C12 132.4
F4: C9 133.4
C6: H7 109.5, C8 146.6, C12 149.8, C13 152.6
C8: C6 146.6, C17 120.8
C9: F1 131.7, F4 133.4, O11 134.7, F14 133.4
O11: C2 138.9, C9 134.7
C12: C2 132.4, H3 107.9, C6 149.8
C13: C6 152.6, O19 120.2, H20 110.3
F14: C9 133.4
C16: H10 108.8, H15 108.8, C17 145.8, H18 108.7
C17: C8 120.8, C16 145.8
O19: C13 120.2

Double bonds: C2=C12, C13=O19
Triple bond: C8#C17

SMILES: CC#C[C@H](C=O)/C=C\OC(F)(F)F

Atoms in the order of the SMILES: C16, C17, C8, C6, C13, O19, C12, C2, O11, C9, F4, F14, F1

---

14
C4H7ClOS
C -179.9 -7.5 21.8
H -226.0 -105.8 18.6
C 122.6 -63.6 -92.2
H 42.3 -54.6 -164.9
Cl -302.7 107.0 82.8
H -154.9 24.8 -78.8
S 64.0 -130.5 65.8
H -14.0 92.8 115.0
C 185.1 70.0 -64.6
C -58.9 -6.3 112.6
H -87.7 -33.0 214.1
H 197.0 -135.0 -127.2
H 282.1 67.0 -12.2
O 130.9 174.7 -90.5

Bonds of each atom but hydrogen, with their lengths:
C1: H2 108.6, Cl5 178.6, H6 108.6, C10 151.3
C3: H4 108.7, S7 181.3, C9 150.1, H12 108.9
Cl5: C1 178.6
S7: C3 181.3, C10 180.9
C9: C3 150.1, H13 110.3, O14 120.7
C10: C1 151.3, S7 180.9, H8 108.8, H11 108.8
O14: C9 120.7

Double bond: C9=O14

SMILES: O=CCSCCCl

Atoms in the order of the SMILES: O14, C9, C3, S7, C10, C1, Cl5